Enthalpies of homolysis of Cc1cccc2ccc(C(=O)O)cc12, calculated (isolated molecules, 298.15 K, ±2 kJ/mol):

bond  radicals formed                                    enthalpy of homolysis (kJ/mol)
C-H   [CH2]c1cccc2ccc(C(=O)O)cc12 + hydrogen atom ([H])  372
C-C   methyl radical ([CH3]) + O=C(O)c1ccc2ccc[c]c2c1    435
C-C   Cc1cccc2cc[c]cc12 + O=[C]O                         449
C-O   Cc1cccc2ccc([C]=O)cc12 + hydroxyl radical ([OH])   457
O-H   Cc1cccc2ccc(C([O])=O)cc12 + hydrogen atom ([H])    457
C-H   Cc1c[c]cc2ccc(C(=O)O)cc12 + hydrogen atom ([H])    471
C-H   Cc1[c]ccc2ccc(C(=O)O)cc12 + hydrogen atom ([H])    472
C-H   Cc1cccc2ccc(C(=O)O)[c]c12 + hydrogen atom ([H])    474
C-H   Cc1cccc2[c]cc(C(=O)O)cc12 + hydrogen atom ([H])    474
C-H   Cc1cc[c]c2ccc(C(=O)O)cc12 + hydrogen atom ([H])    475
C-H   Cc1cccc2c[c]c(C(=O)O)cc12 + hydrogen atom ([H])    478